Calculated electron affinities of radicals (gas phase, 298.15 K, from a machine-learned potential, ±0.02 eV)

| radical | anion | electron affinity (eV) |
| --- | --- | --- |
| [NH]C(=N)CCCl | N=C([NH-])CCCl | 2.450 |
| C=CCC(C[O])CO | C=CCC(C[O-])CO | 2.660 |
| Cc1cccc(C(=O)[N]CC(F)(F)F)c1 | Cc1cccc(C(=O)[N-]CC(F)(F)F)c1 | 3.417 |
| CC#C[CH]C(=O)OCc1ccncc1 | CC#C[CH-]C(=O)OCc1ccncc1 | 2.148 |
| [C]#CCC(O)NC(C)=O | [C-]#CCC(O)NC(C)=O | 3.524 |
| C#CCC([O])NC(C)=O | C#CCC([O-])NC(C)=O | 2.852 |
| C#CCC(O)[N]C(C)=O | C#CCC(O)[N-]C(C)=O | 3.196 |
| C#CCC(O)NC([CH2])=O | C#CCC(O)NC([CH2-])=O | 2.037 |
| OC([S])c1ccc(C(F)(F)F)cc1 | OC([S-])c1ccc(C(F)(F)F)cc1 | 2.940 |